Relaxed molecules: computed positions (Å); atoms in the order of the SMILES, hydrogens last

## C[S@](=O)/C=C/OCc1ccncc1

atom	x (Å)	y (Å)	z (Å)
C1	-0.888	2.457	1.828
S2	-0.950	1.040	2.933
O3	0.215	1.159	3.839
C4	-0.539	-0.169	1.706
C5	0.604	-0.841	1.864
O6	1.101	-1.819	1.075
C7	0.317	-2.181	-0.048
C8	0.296	-1.124	-1.123
C9	-0.775	-1.032	-2.004
C10	-0.752	-0.055	-2.993
N11	0.246	0.817	-3.151
C12	1.271	0.715	-2.300
C13	1.346	-0.228	-1.282
H14	0.118	2.527	1.422
H15	-1.130	3.335	2.422
H16	-1.623	2.326	1.034
H17	-1.253	-0.312	0.908
H18	1.253	-0.619	2.699
H19	0.777	-3.090	-0.430
H20	-0.702	-2.419	0.267
H21	-1.622	-1.699	-1.922
H22	-1.579	0.037	-3.686
H23	2.073	1.428	-2.439
H24	2.197	-0.252	-0.618

Angles: C1–S2–O3 107°, C1–S2–C4 96°, O3–S2–C4 107°, S2–C4–C5 117°, C4–C5–O6 128°, C5–O6–C7 116°, O6–C7–C8 113°, C7–C8–C9 121°, C7–C8–C13 122°, C9–C8–C13 118°, C8–C9–C10 119°, C9–C10–N11 124°, C10–N11–C12 117°, N11–C12–C13 124°, C8–C13–C12 119°

## COP(=O)(/C=C/C1CC1)OC

atom	x (Å)	y (Å)	z (Å)
C1	-2.354	-1.391	1.308
O2	-1.158	-1.885	0.696
P3	-0.643	-1.135	-0.611
O4	-1.718	-0.760	-1.530
C5	0.363	0.204	-0.051
C6	0.067	1.459	-0.416
C7	0.795	2.671	0.001
C8	1.357	2.756	1.404
C9	2.286	2.606	0.247
O10	0.429	-2.163	-1.136
C11	-0.036	-3.378	-1.738
H12	-3.180	-1.432	0.603
H13	-2.550	-2.027	2.163
H14	-2.212	-0.363	1.642
H15	1.196	-0.026	0.603
H16	-0.782	1.599	-1.077
H17	0.424	3.594	-0.416
H18	1.189	1.895	2.033
H19	1.310	3.711	1.903
H20	2.874	3.460	-0.050
H21	2.753	1.645	0.089
H22	0.839	-3.876	-2.141
H23	-0.510	-4.008	-0.988
H24	-0.741	-3.155	-2.535

Angles: C1–O2–P3 117°, O2–P3–O4 113°, O2–P3–C5 106°, O2–P3–O10 101°, O4–P3–C5 115°, O4–P3–O10 117°, C5–P3–O10 102°, P3–C5–C6 120°, C5–C6–C7 126°, C6–C7–C8 119°, C6–C7–C9 120°, C8–C7–C9 59°, C7–C8–C9 60°, C7–C9–C8 61°, P3–O10–C11 118°